Calculated acidities (gas phase, 298.15 K, ±2 kJ/mol):

CN(C)C(=O)CN:

{"ion_formed": "CN(C)C(=O)[CH-]N", "atom": "C", "deprotonation_enthalpy_kj_per_mol": 1567.7}
{"ion_formed": "CN(C)C(=O)C[NH-]", "atom": "N", "deprotonation_enthalpy_kj_per_mol": 1619.6}

CN(CBr)C(=O)CO:

{"ion_formed": "CN(CBr)C(=O)C[O-]", "atom": "O", "deprotonation_enthalpy_kj_per_mol": 1498.8}

CN(CC#N)C(=O)CF:

{"ion_formed": "CN([CH-]C#N)C(=O)CF", "atom": "C", "deprotonation_enthalpy_kj_per_mol": 1469.6}
{"ion_formed": "CN(CC#N)C(=O)[CH-]F", "atom": "C", "deprotonation_enthalpy_kj_per_mol": 1515.2}

CN(CC#N)C(=O)CN:

{"ion_formed": "CN([CH-]C#N)C(=O)CN", "atom": "C", "deprotonation_enthalpy_kj_per_mol": 1485.0}
{"ion_formed": "CN(CC#N)C(=O)[CH-]N", "atom": "C", "deprotonation_enthalpy_kj_per_mol": 1519.2}

CN(CC#N)C(=O)CO:

{"ion_formed": "CN([CH-]C#N)C(=O)CO", "atom": "C", "deprotonation_enthalpy_kj_per_mol": 1468.9}
{"ion_formed": "CN(CC#N)C(=O)C[O-]", "atom": "O", "deprotonation_enthalpy_kj_per_mol": 1483.3}
{"ion_formed": "CN(CC#N)C(=O)[CH-]O", "atom": "C", "deprotonation_enthalpy_kj_per_mol": 1513.4}

CN(CC#N)C(=O)CS:

{"ion_formed": "CN(CC#N)C(=O)C[S-]", "atom": "S", "deprotonation_enthalpy_kj_per_mol": 1401.8}
{"ion_formed": "CN([CH-]C#N)C(=O)CS", "atom": "C", "deprotonation_enthalpy_kj_per_mol": 1471.0}
{"ion_formed": "CN(CC#N)C(=O)[CH-]S", "atom": "C", "deprotonation_enthalpy_kj_per_mol": 1480.5}

CN(CC=O)C(=O)CF:

{"ion_formed": "CN([CH-]C=O)C(=O)CF", "atom": "C", "deprotonation_enthalpy_kj_per_mol": 1434.9}
{"ion_formed": "CN(CC=O)C(=O)[CH-]F", "atom": "C", "deprotonation_enthalpy_kj_per_mol": 1535.7}

CN(CC=O)C(=O)CN:

{"ion_formed": "CN([CH-]C=O)C(=O)CN", "atom": "C", "deprotonation_enthalpy_kj_per_mol": 1443.3}
{"ion_formed": "CN(CC=O)C(=O)[CH-]N", "atom": "C", "deprotonation_enthalpy_kj_per_mol": 1538.5}

CN(CC=O)C(=O)CO:

{"ion_formed": "CN([CH-]C=O)C(=O)CO", "atom": "C", "deprotonation_enthalpy_kj_per_mol": 1433.9}
{"ion_formed": "CN(CC=O)C(=O)C[O-]", "atom": "O", "deprotonation_enthalpy_kj_per_mol": 1519.7}
{"ion_formed": "CN(CC=O)C(=O)[CH-]O", "atom": "C", "deprotonation_enthalpy_kj_per_mol": 1533.7}

CN(CC=O)C(=O)CS:

{"ion_formed": "CN(CC=O)C(=O)C[S-]", "atom": "S", "deprotonation_enthalpy_kj_per_mol": 1422.7}
{"ion_formed": "CN([CH-]C=O)C(=O)CS", "atom": "C", "deprotonation_enthalpy_kj_per_mol": 1432.4}
{"ion_formed": "CN(CC=O)C(=O)[CH-]S", "atom": "C", "deprotonation_enthalpy_kj_per_mol": 1497.7}

CN(CCN)C(=O)CN:

{"ion_formed": "CN(CCN)C(=O)[CH-]N", "atom": "C", "deprotonation_enthalpy_kj_per_mol": 1550.2}
{"ion_formed": "CN(CCN)C(=O)C[NH-]", "atom": "N", "deprotonation_enthalpy_kj_per_mol": 1595.3}
{"ion_formed": "CN(CC[NH-])C(=O)CN", "atom": "N", "deprotonation_enthalpy_kj_per_mol": 1596.8}

CN(CCN)C(=O)CS:

{"ion_formed": "CN(CCN)C(=O)C[S-]", "atom": "S", "deprotonation_enthalpy_kj_per_mol": 1423.5}
{"ion_formed": "CN(CCN)C(=O)[CH-]S", "atom": "C", "deprotonation_enthalpy_kj_per_mol": 1511.0}
{"ion_formed": "CN(CC[NH-])C(=O)CS", "atom": "N", "deprotonation_enthalpy_kj_per_mol": 1605.2}